Calculated conformers (gas phase, atoms numbered as in the SMILES, hydrogens last, machine-learned potential, ±0.4 kJ/mol)

**CP(C)CC(=O)[C@@H](O)C1CC1**

conformer: shape | relative energy (kJ/mol)
1: C1-P2-C4-C5 -59°; P2-C4-C5-O6 77°; C4-C5-C7-O8 168°; C5-C7-O8-H21 9°; C5-C7-C9-C10 -78°; hydrogen bond O8-H···O6 1.96 Å | 0.00
2: C1-P2-C4-C5 -70°; P2-C4-C5-O6 105°; C4-C5-C7-O8 179°; C5-C7-O8-H21 -3°; C5-C7-C9-C10 161°; hydrogen bond O8-H···O6 1.97 Å | 0.97
3: C1-P2-C4-C5 77°; P2-C4-C5-O6 -80°; C4-C5-C7-O8 -179°; C5-C7-O8-H21 -2°; C5-C7-C9-C10 163°; hydrogen bond O8-H···O6 1.97 Å | 2.59
4: C1-P2-C4-C5 -58°; P2-C4-C5-O6 81°; C4-C5-C7-O8 147°; C5-C7-O8-H21 35°; C5-C7-C9-C10 -49°; hydrogen bond O8-H···O6 2.16 Å | 8.10
5: C1-P2-C4-C5 -179°; P2-C4-C5-O6 25°; C4-C5-C7-O8 179°; C5-C7-O8-H21 -1°; C5-C7-C9-C10 161°; hydrogen bond O8-H···O6 1.98 Å | 8.87

**CP(C)CC(=O)[C@@H](O)CCl**

1: C1-P2-C4-C5 -172°; P2-C4-C5-O6 103°; C4-C5-C7-O8 10°; C5-C7-O8-H20 64°; C5-C7-C9-Cl10 -68° | 0.00
2: C1-P2-C4-C5 -70°; P2-C4-C5-O6 116°; C4-C5-C7-O8 -176°; C5-C7-O8-H20 -1°; C5-C7-C9-Cl10 -52°; hydrogen bond O8-H···O6 1.98 Å | 0.36
3: C1-P2-C4-C5 -61°; P2-C4-C5-O6 75°; C4-C5-C7-O8 172°; C5-C7-O8-H20 10°; C5-C7-C9-Cl10 -52°; hydrogen bond O8-H···O6 1.98 Å | 1.43
4: C1-P2-C4-C5 166°; P2-C4-C5-O6 -93°; C4-C5-C7-O8 170°; C5-C7-O8-H20 13°; C5-C7-C9-Cl10 -58°; hydrogen bond O8-H···O6 2.00 Å | 1.74
5: C1-P2-C4-C5 -178°; P2-C4-C5-O6 94°; C4-C5-C7-O8 157°; C5-C7-O8-H20 16°; C5-C7-C9-Cl10 73°; hydrogen bond O8-H···O6 1.99 Å | 2.90